**Acidities, computed (gas phase, 298.15 K, ±0.02 eV)**

CC(=O)Oc1ccc2c(C=O)c[nH]c2c1

ion formed,atom,deprotonation enthalpy (eV)
CC(=O)Oc1ccc2c(C=O)c[n-]c2c1,N,14.385
[CH2-]C(=O)Oc1ccc2c(C=O)c[nH]c2c1,C,15.537

COC(=O)c1cscc1OC(C)=O

ion formed,atom,deprotonation enthalpy (eV)
[CH2-]C(=O)Oc1cscc1C(=O)OC,C,15.617

CC(=O)CCN(C=O)CN

ion formed,atom,deprotonation enthalpy (eV)
CC(=O)[CH-]CN(C=O)CN,C,15.181
[CH2-]C(=O)CCN(C=O)CN,C,15.341
CC(=O)CCN(C=O)C[NH-],N,16.291

CC(=O)OCOC(=O)C(C)O

ion formed,atom,deprotonation enthalpy (eV)
[CH2-]C(=O)OCOC(=O)C(C)O,C,15.549
CC(=O)OCOC(=O)[C-](C)O,C,15.700
CC(=O)OCOC(=O)C(C)[O-],O,15.729

N#Cc1ccc2nc(CN)[nH]c2c1

ion formed,atom,deprotonation enthalpy (eV)
N#Cc1ccc2nc(CN)[n-]c2c1,N,14.242

CSC(CC1CO1)OC(C)=O

ion formed,atom,deprotonation enthalpy (eV)
[CH2-]C(=O)OC(CC1CO1)SC,C,15.615

C#Cc1ncc(C=C)c(N(C)S(=O)(=O)c2ccccc2C(F)F)n1

ion formed,atom,deprotonation enthalpy (eV)
[C-]#Cc1ncc(C=C)c(N(C)S(=O)(=O)c2ccccc2C(F)F)n1,C,15.428